## Bond strengths, calculated (isolated molecules, 298.15 K, from a machine-learned potential, ±0.02 eV)

### C=C(C)C(C)(O)OC

bond: radicals formed | bond dissociation enthalpy (eV)
- C-O: C=C(C)[C](C)O + methoxy radical, C[O] | 3.302
- C-C: C=C(C)[C](O)OC + methyl radical, [CH3] | 3.345
- C-O: C=C(C)C(C)([O])O + methyl radical, [CH3] | 3.648
- C-H: [CH2]C(=C)C(C)(O)OC + hydrogen atom, [H] | 3.838
- C-O: C=C(C)[C](C)OC + hydroxyl radical, [OH] | 3.853
- C-C: C=[C]C + CO[C](C)O | 4.134
- C-H: [CH2]OC(C)(O)C(=C)C + hydrogen atom, [H] | 4.198
- C-C: C=[C]C(C)(O)OC + methyl radical, [CH3] | 4.415
- C-H: [CH2]C(O)(OC)C(=C)C + hydrogen atom, [H] | 4.462
- O-H: C=C(C)C(C)([O])OC + hydrogen atom, [H] | 4.637
- C-H: [CH]=C(C)C(C)(O)OC + hydrogen atom, [H] | 4.846

### C=C(C)C(O)(Cc1ccc(F)cc1)OC

- C-C: C=C(C)[C](O)OC + [CH2]c1ccc(F)cc1 | 2.866
- C-O: C=C(C)[C](O)Cc1ccc(F)cc1 + methoxy radical, C[O] | 3.368
- C-O: C=C(C)C([O])(O)Cc1ccc(F)cc1 + methyl radical, [CH3] | 3.679
- C-H: [CH2]C(=C)C(O)(Cc1ccc(F)cc1)OC + hydrogen atom, [H] | 3.830
- C-O: C=C(C)[C](Cc1ccc(F)cc1)OC + hydroxyl radical, [OH] | 3.858
- C-H: C=C(C)C(O)([CH]c1ccc(F)cc1)OC + hydrogen atom, [H] | 4.062
- C-H: [CH2]OC(O)(Cc1ccc(F)cc1)C(=C)C + hydrogen atom, [H] | 4.201
- C-C: C=[C]C + CO[C](O)Cc1ccc(F)cc1 | 4.227
- C-C: C=[C]C(O)(Cc1ccc(F)cc1)OC + methyl radical, [CH3] | 4.422
- C-C: [CH2]C(O)(OC)C(=C)C + Fc1cc[c]cc1 | 4.599
- O-H: C=C(C)C([O])(Cc1ccc(F)cc1)OC + hydrogen atom, [H] | 4.654
- C-H: [CH]=C(C)C(O)(Cc1ccc(F)cc1)OC + hydrogen atom, [H] | 4.845
- C-H: C=C(C)C(O)(Cc1[c]cc(F)cc1)OC + hydrogen atom, [H] | 4.898
- C-H: C=C(C)C(O)(Cc1c[c]c(F)cc1)OC + hydrogen atom, [H] | 4.993
- C-F: C=C(C)C(O)(Cc1cc[c]cc1)OC + fluorine atom, [F] | 5.488